**Conformers (computed, gas phase, atoms numbered as in the SMILES, hydrogens last, machine-learned potential, ±0.1 kcal/mol)**

CS(=O)(=O)c1cccc(C#C[C@H]2C[C@H]3CS[C@H](C=O)C[C@@H]3N2)c1:

conformer	shape	ΔE (kcal/mol)
1	C1-S2-C5-C6 -90°; S16-C17-C18-O19 -132°; C13 on C14 equatorial; C18 on C17 equatorial; N22 on C21 equatorial	0.00
2	C1-S2-C5-C6 -89°; S16-C17-C18-O19 -132°; C13 on C14 equatorial; C18 on C17 equatorial; N22 on C21 equatorial	0.01
3	C1-S2-C5-C6 -91°; S16-C17-C18-O19 1°; C13 on C14 equatorial; C18 on C17 equatorial; N22 on C21 equatorial	1.02
4	C1-S2-C5-C6 -90°; S16-C17-C18-O19 -127°; C13 on C14 equatorial; C18 on C17 equatorial; N22 on C21 equatorial	1.38
5	C1-S2-C5-C6 89°; S16-C17-C18-O19 -128°; C13 on C14 equatorial; C18 on C17 equatorial; N22 on C21 equatorial	1.44

CS(=O)(=O)c1cccc(C#C[C@H]2C[C@H]3CS[C@@H](C=O)C[C@H]3N2)c1:

conformer	shape	ΔE (kcal/mol)
1	C1-S2-C5-C6 -112°; S16-C17-C18-O19 -14°; C13 on C14 equatorial; C18 on C17 axial; N22 on C21 axial	0.00
2	C1-S2-C5-C6 -89°; S16-C17-C18-O19 -170°; C13 on C14 equatorial; C18 on C17 axial; N22 on C21 axial	1.22
3	C1-S2-C5-C6 -89°; S16-C17-C18-O19 -172°; C13 on C14 equatorial; C18 on C17 axial; N22 on C21 axial	1.31
4	C1-S2-C5-C6 95°; S16-C17-C18-O19 -174°; C13 on C14 equatorial; C18 on C17 axial; N22 on C21 axial	1.57
5	C1-S2-C5-C6 -92°; S16-C17-C18-O19 -173°; C13 on C14 equatorial; C18 on C17 axial; N22 on C21 axial	1.62

CS(=O)(=O)c1cccc(C#C[C@H]2C[C@@H]3CS[C@H](C=O)C[C@H]3N2)c1:

conformer	shape	ΔE (kcal/mol)
1	C1-S2-C5-C6 -92°; S16-C17-C18-O19 -121°; C13 on C14 equatorial; C18 on C17 axial; N22 on C21 equatorial	0.00
2	C1-S2-C5-C6 -95°; S16-C17-C18-O19 -122°; C13 on C14 equatorial; C18 on C17 axial; N22 on C21 equatorial	0.05
3	C1-S2-C5-C6 -92°; S16-C17-C18-O19 -120°; C13 on C14 equatorial; C18 on C17 axial; N22 on C21 equatorial	0.12
4	C1-S2-C5-C6 93°; S16-C17-C18-O19 -13°; C13 on C14 equatorial; C18 on C17 axial; N22 on C21 equatorial	2.20
5	C1-S2-C5-C6 -92°; S16-C17-C18-O19 137°; C13 on C14 equatorial; C18 on C17 axial; N22 on C21 equatorial	2.57